Vibrations (computed, isolated molecules, harmonic)

**C=CCC[C@H](F)CCl, C6H10ClF**

Frequencies (harmonic, cm-1): 50, 65, 97, 118, 174, 206, 302, 376, 405, 455, 502, 650, 780, 801, 865, 930, 939, 948, 1017, 1036, 1062, 1081, 1128, 1160, 1197, 1257, 1286, 1288, 1322, 1330, 1375, 1380, 1432, 1460, 1480, 1496, 1501, 1696, 3024, 3042, 3063, 3085, 3097, 3104, 3139, 3147, 3166, 3237
Zero-point energy: 94.0 kcal/mol
Entropy at 298.15 K (vibrations below 60 cm^-1 counted as 60): 407.3 J/(mol K)
Rotational constants (GHz): 2.960, 0.705, 0.597

**C=CCC[C@H](F)Cl, C5H8ClF**

Frequencies (harmonic, cm-1): 48, 79, 140, 205, 316, 370, 410, 422, 499, 655, 701, 866, 880, 946, 972, 1020, 1047, 1083, 1111, 1136, 1235, 1253, 1320, 1332, 1346, 1364, 1414, 1460, 1484, 1496, 1694, 3045, 3048, 3098, 3106, 3133, 3138, 3147, 3238
Zero-point energy: 76.1 kcal/mol
Entropy at 298.15 K (vibrations below 60 cm^-1 counted as 60): 371.8 J/(mol K)
Rotational constants (GHz): 3.069, 1.336, 1.132

**C=CCC[C@H](F)c1ccc(OC)cc1, C12H15FO**

Frequencies (harmonic, cm-1): 28, 40, 67, 95, 104, 146, 164, 176, 242, 261, 295, 309, 371, 412, 421, 450, 462, 500, 558, 591, 645, 650, 726, 744, 822, 826, 847, 876, 887, 937, 952, 975, 982, 1021, 1030, 1039, 1055, 1082, 1099, 1123, 1136, 1183, 1194, 1213, 1233, 1237, 1258, 1286, 1320, 1327, 1338, 1343, 1357, 1394, 1406, 1458, 1459, 1480, 1487, 1495, 1507, 1518, 1558, 1632, 1667, 1694, 3021, 3034, 3041, 3066, 3081, 3090, 3096, 3134, 3143, 3159, 3177, 3188, 3207, 3220, 3234
Zero-point energy: 153.1 kcal/mol
Entropy at 298.15 K (vibrations below 60 cm^-1 counted as 60): 491.9 J/(mol K)
Rotational constants (GHz): 1.096, 0.386, 0.316

**C=CCC[C@H](F)c1cccs1, C9H11FS**

Frequencies (harmonic, cm-1): 35, 41, 86, 100, 147, 175, 228, 308, 351, 412, 426, 489, 541, 594, 643, 656, 669, 716, 764, 849, 851, 877, 882, 917, 940, 965, 1021, 1034, 1049, 1061, 1083, 1103, 1126, 1223, 1230, 1255, 1270, 1320, 1334, 1351, 1364, 1392, 1419, 1459, 1481, 1488, 1497, 1583, 1693, 3037, 3044, 3072, 3084, 3098, 3135, 3144, 3209, 3227, 3234, 3255
Zero-point energy: 111.6 kcal/mol
Entropy at 298.15 K (vibrations below 60 cm^-1 counted as 60): 437.9 J/(mol K)
Rotational constants (GHz): 1.322, 0.722, 0.583